Computed bond dissociation enthalpies (gas phase, 298.15 K, ±2 kJ/mol):

CS(=O)(=O)C1CCC1F:

| bond | radicals formed | bond dissociation enthalpy (kJ/mol) |
| --- | --- | --- |
| C-S | [CH3] (methyl radical) + O=[S](=O)C1CCC1F | 304.9 |
| C-S | C[S](=O)=O + FC1[CH]CC1 | 311.1 |
| C-H | CS(=O)(=O)C1CC[C]1F + [H] (hydrogen atom) | 418.0 |
| C-H | CS(=O)(=O)C1[CH]CC1F + [H] (hydrogen atom) | 426.6 |
| C-H | CS(=O)(=O)C1C[CH]C1F + [H] (hydrogen atom) | 426.8 |
| C-H | CS(=O)(=O)[C]1CCC1F + [H] (hydrogen atom) | 429.1 |
| C-H | [CH2]S(=O)(=O)C1CCC1F + [H] (hydrogen atom) | 438.6 |
| C-F | CS(=O)(=O)C1[CH]CC1 + [F] (fluorine atom) | 481.8 |

CS(=O)(=O)C1CCC1c1ccccc1:

| bond | radicals formed | bond dissociation enthalpy (kJ/mol) |
| --- | --- | --- |
| C-S | [CH3] (methyl radical) + O=[S](=O)C1CCC1c1ccccc1 | 303.2 |
| C-S | C[S](=O)=O + [CH]1CCC1c1ccccc1 | 316.8 |
| C-H | CS(=O)(=O)C1CC[C]1c1ccccc1 + [H] (hydrogen atom) | 364.3 |
| C-H | CS(=O)(=O)[C]1CCC1c1ccccc1 + [H] (hydrogen atom) | 422.8 |
| C-H | CS(=O)(=O)C1C[CH]C1c1ccccc1 + [H] (hydrogen atom) | 423.1 |
| C-H | CS(=O)(=O)C1[CH]CC1c1ccccc1 + [H] (hydrogen atom) | 423.4 |
| C-H | [CH2]S(=O)(=O)C1CCC1c1ccccc1 + [H] (hydrogen atom) | 437.3 |
| C-C | CS(=O)(=O)C1[CH]CC1 + [c]1ccccc1 (phenyl radical) | 437.7 |
| C-H | CS(=O)(=O)C1CCC1c1[c]cccc1 + [H] (hydrogen atom) | 469.1 |
| C-H | CS(=O)(=O)C1CCC1c1c[c]ccc1 + [H] (hydrogen atom) | 471.6 |
| C-H | CS(=O)(=O)C1CCC1c1cc[c]cc1 + [H] (hydrogen atom) | 473.3 |

CS(=O)C1CCC1 (methylsulfinylcyclobutane):

| bond | radicals formed | bond dissociation enthalpy (kJ/mol) |
| --- | --- | --- |
| C-S | [CH3] (methyl radical) + O=[S]C1CCC1 | 228.0 |
| C-S | C[S]=O + [CH]1CCC1 | 238.1 |
| C-H | CS(=O)C1[CH]CC1 + [H] (hydrogen atom) | 418.9 |
| C-H | CS(=O)[C]1CCC1 + [H] (hydrogen atom) | 419.7 |
| C-H | CS(=O)C1C[CH]C1 + [H] (hydrogen atom) | 421.0 |
| C-H | [CH2]S(=O)C1CCC1 + [H] (hydrogen atom) | 423.0 |

CS(=O)C1CCC1C(N)=O:

| bond | radicals formed | bond dissociation enthalpy (kJ/mol) |
| --- | --- | --- |
| C-S | [CH3] (methyl radical) + NC(=O)C1CCC1[S]=O | 236.5 |
| C-S | C[S]=O + NC(=O)C1[CH]CC1 | 254.6 |
| C-C | CS(=O)C1[CH]CC1 + N[C]=O | 383.6 |
| C-H | CS(=O)C1CC[C]1C(N)=O + [H] (hydrogen atom) | 392.1 |
| C-H | CS(=O)[C]1CCC1C(N)=O + [H] (hydrogen atom) | 411.0 |
| C-H | CS(=O)C1[CH]CC1C(N)=O + [H] (hydrogen atom) | 420.2 |
| C-H | CS(=O)C1C[CH]C1C(N)=O + [H] (hydrogen atom) | 426.6 |
| C-H | [CH2]S(=O)C1CCC1C(N)=O + [H] (hydrogen atom) | 427.4 |
| C-N | CS(=O)C1CCC1[C]=O + [NH2] (amino radical) | 428.4 |
| N-H | CS(=O)C1CCC1C([NH])=O + [H] (hydrogen atom) | 481.3 |